Bond dissociation enthalpy by substituent, computed (isolated molecules, 298.15 K, from a machine-learned potential, ±1.8 kJ/mol)

substituent: molecule | product | bond dissociation enthalpy (kJ/mol)
methyl: C=C(O)CC | C=[C]O + [CH2]C | 424
cyanomethyl: C=C(O)CCC#N | C=[C]O + [CH2]CC#N | 431
2-hydroxyethyl: C=C(O)CCCO | C=[C]O + [CH2]CCO | 432
4-chlorophenyl: C=C(O)Cc1ccc(Cl)cc1 | C=[C]O + [CH2]c1ccc(Cl)cc1 | 375
4-(trifluoromethyl)phenyl: C=C(O)Cc1ccc(C(F)(F)F)cc1 | C=[C]O + [CH2]c1ccc(C(F)(F)F)cc1 | 376
acetamido: C=C(O)CNC(C)=O | C=[C]O + [CH2]NC(C)=O | 411
allyl: C=CCCC(=C)O | [CH2]CC=C + C=[C]O | 427
4-nitrophenyl: C=C(O)Cc1ccc([N+](=O)[O-])cc1 | C=[C]O + [CH2]c1ccc([N+](=O)[O-])cc1 | 373

methyl: CC(Br)CCC(=O)O | C[C](Br)CCC(=O)O + [H] | 410
isopropyl: CC(C)C(Br)CCC(=O)O | CC(C)[C](Br)CCC(=O)O + [H] | 408
H: O=C(O)CCCBr | O=C(O)CC[CH]Br + [H] | 415
formyl: O=CC(Br)CCC(=O)O | O=C[C](Br)CCC(=O)O + [H] | 371
4-(trifluoromethyl)phenyl: O=C(O)CCC(Br)c1ccc(C(F)(F)F)cc1 | O=C(O)CC[C](Br)c1ccc(C(F)(F)F)cc1 + [H] | 369
trimethylsilyl: C[Si](C)(C)C(Br)CCC(=O)O | C[Si](C)(C)[C](Br)CCC(=O)O + [H] | 395
methylsulfonyl: CS(=O)(=O)C(Br)CCC(=O)O | CS(=O)(=O)[C](Br)CCC(=O)O + [H] | 408